Computed bond strengths (isolated molecules, 298.15 K, machine-learned potential, ±0.5 kcal/mol):

CN(C)CC=NC[N+](=O)[O-]:

bond: radicals formed | bond dissociation enthalpy (kcal/mol)
C-N: [CH2]N=CCN(C)C + O=[N+][O-] | 48.2
C-N: C[N]C + [CH2]C=NC[N+](=O)[O-] | 69.3
C-N: CN(C)CC=[N] + [CH2][N+](=O)[O-] | 73.8
C-H: CN(C)[CH]C=NC[N+](=O)[O-] + hydrogen atom, [H] | 76.1
C-N: methyl radical, [CH3] + C[N]CC=NC[N+](=O)[O-] | 79.4
C-C: [CH2]N(C)C + [CH]=NC[N+](=O)[O-] | 84.5
C-H: CN(C)CC=N[CH][N+](=O)[O-] + hydrogen atom, [H] | 86.2
C-H: [CH2]N(C)CC=NC[N+](=O)[O-] + hydrogen atom, [H] | 93.5
C-H: CN(C)C[C]=NC[N+](=O)[O-] + hydrogen atom, [H] | 99.6

C#CC1CCCC(C#C)O1:

C-H: C#C[C]1CCCC(C#C)O1 + hydrogen atom, [H] | 86.2
C-H: C#CC1C[CH]CC(C#C)O1 + hydrogen atom, [H] | 99.4
C-H: C#CC1[CH]CCC(C#C)O1 + hydrogen atom, [H] | 101.2
C-C: [C]#C + C#CC1CCC[CH]O1 | 120.4
C-H: [C]#CC1CCCC(C#C)O1 + hydrogen atom, [H] | 133.3

COCC(=O)CC=O:

C-C: COC[C]=O + [CH2]C=O | 76.3
C-C: [CH2]C(=O)COC + formyl radical, [CH]=O | 76.3
C-O: methoxy radical, C[O] + [CH2]C(=O)CC=O | 79.1
C-C: [CH2]OC + O=[C]CC=O | 80.7
C-O: methyl radical, [CH3] + [O]CC(=O)CC=O | 83.5
C-H: CO[CH]C(=O)CC=O + hydrogen atom, [H] | 84.5
C-H: COCC(=O)C[C]=O + hydrogen atom, [H] | 89.2
C-H: COCC(=O)[CH]C=O + hydrogen atom, [H] | 92.1
C-H: [CH2]OCC(=O)CC=O + hydrogen atom, [H] | 97.4

C#CCC(C=C)CC(C)C=C:

C-C: C#C[CH2] + C=C[CH]CC(C)C=C | 64.4
C-C: C#CCC([CH2])C=C + C=C[CH]C | 74.7
C-C: C#CCC(C=C)C[CH]C=C + methyl radical, [CH3] | 75.4
C-C: C#CC[CH]C=C + [CH2]C(C)C=C | 76.5
C-H: C#CCC(C=C)C[C](C)C=C + hydrogen atom, [H] | 83.4
C-H: C#CC[C](C=C)CC(C)C=C + hydrogen atom, [H] | 84.4
C-H: C#C[CH]C(C=C)CC(C)C=C + hydrogen atom, [H] | 89.6
C-H: C#CCC([CH]C(C)C=C)C=C + hydrogen atom, [H] | 99.5
C-C: C#CCC(C=C)C[CH]C + vinyl radical, [CH]=C | 99.6
C-C: C#CC[CH]CC(C)C=C + vinyl radical, [CH]=C | 101.0
C-H: C#CCC(C=C)CC([CH2])C=C + hydrogen atom, [H] | 101.9
C-H: C#CCC(C=C)CC(C)[C]=C + hydrogen atom, [H] | 107.7
C-H: C#CCC([C]=C)CC(C)C=C + hydrogen atom, [H] | 108.3
C-H: [CH]=CC(CC#C)CC(C)C=C + hydrogen atom, [H] | 111.1
C-H: [CH]=CC(C)CC(C=C)CC#C + hydrogen atom, [H] | 111.2
C-C: [C]#C + [CH2]C(C=C)CC(C)C=C | 125.6
C-H: [C]#CCC(C=C)CC(C)C=C + hydrogen atom, [H] | 133.1